# Geometry, computed (gas phase, Å, at the energy minimum)

30
C13H14O3
H -2.3124 1.1051 -0.8414
C -1.9909 0.7310 0.1214
H -3.3564 -0.9225 0.1107
C 1.5458 -1.3600 -0.7614
H -0.4749 -1.9529 -1.4442
H -0.8163 2.9006 -0.7062
H 1.9853 -3.4952 -0.3426
O 0.1805 1.4299 -2.2392
C -0.5617 0.9011 2.0457
C -2.1510 -0.9027 1.8860
O 1.8719 3.3972 0.6103
H 0.2189 1.4160 2.5928
C 0.2590 -2.1265 -0.6703
C -0.3893 2.6755 0.2679
C 1.1111 2.6165 0.1278
C -0.9872 1.4022 0.8147
H -2.6038 -1.7915 2.3020
H -0.8038 -0.6205 3.5352
O 1.6568 1.5100 -0.5194
C 1.5308 -2.8301 -1.0602
H -0.5825 3.5117 0.9371
H 1.9949 -1.0581 0.1739
C 1.7345 -0.3876 -1.8995
H -0.1517 -2.3088 0.3101
H 1.2986 -0.7789 -2.8166
C -2.5748 -0.4131 0.6568
C 1.0689 0.9276 -1.6110
H 1.6415 -3.1297 -2.0918
H 2.7965 -0.2011 -2.0670
C -1.1382 -0.2452 2.5785

Structure: O=C(Cc1ccccc1)OC(=O)CC1CC1

22
C8H7NO6
H -1.9688 0.5765 0.5226
H -1.1050 -2.0101 1.1177
O 0.3274 -0.2430 2.1424
N 1.0830 2.3322 1.6785
C 1.5909 1.2789 0.7627
C 0.8425 -2.2469 0.3192
C -0.6551 -2.1170 0.1327
O 1.5391 -1.0215 0.3977
O 1.4661 -3.2535 0.3172
O 1.7579 2.5817 2.6614
H -0.8466 0.2534 -3.6399
H -0.9896 -3.0565 -0.3021
H 1.2254 1.4949 -0.2373
C -1.0494 0.1568 -2.5898
O 0.0178 2.8496 1.3843
H 2.6755 1.2848 0.8027
C -1.6239 0.9704 -1.6723
C -1.6125 0.2445 -0.4368
O -0.6801 -1.0230 -2.0207
H -2.0113 1.9581 -1.8458
C 1.0513 -0.0571 1.2115
C -1.0347 -0.9534 -0.7059

Structure: O=C(Cc1ccco1)OC(=O)C[N+](=O)[O-]

23
C9H8F2O3S
H 2.1298 1.2913 -0.8276
H -2.8697 1.1417 -0.3581
H 2.6364 0.2662 -2.1696
H 1.3745 0.1133 1.3720
C 1.8332 0.4567 -1.4611
F -1.2321 0.5827 2.4155
H 0.7821 -2.2959 2.2547
C 0.9684 -2.9936 0.2220
C -2.1420 1.2334 1.6459
F -3.3724 0.8888 2.1053
C 1.5380 -0.7328 -0.6029
H 0.7633 -4.0479 0.2961
C 1.3172 -0.7649 0.7464
C -0.7608 1.3225 -0.4222
S 1.3468 -2.2969 -1.2957
H -2.0025 2.3018 1.7910
C -2.0116 0.7881 0.2135
H -2.0061 -0.3003 0.1679
C 0.6503 0.9135 -2.2890
O -0.0209 2.1336 0.0615
O 0.6902 1.2612 -3.4235
O -0.6022 0.8025 -1.6640
C 0.9903 -2.0652 1.2219

Structure: O=C(Cc1cccs1)OC(=O)CC(F)F